# Geometry and vibrations of CC(C)(C)[C@@H]1C[C@@](Br)([C@@H](O)[C@]23CSCCC[C@H]2CCO3)NO1, C16H28BrNO3S (computed, isolated molecules, Å, at the energy minimum)

50
CC(C)(C)[C@@H]1C[C@@](Br)([C@@H](O)[C@]23CSCCC[C@H]2CCO3)NO1
H -1.037 0.763 -3.529
Br 1.765 -3.231 -0.665
C 0.604 0.881 -1.266
C 1.021 -1.448 -0.043
H -1.128 -1.245 0.280
H 0.283 -2.118 -2.367
H -2.414 -0.975 3.140
H 1.040 -3.544 3.366
C 2.490 2.273 -1.246
C -0.046 -3.498 3.312
H -0.673 3.803 -3.405
C 0.057 -1.269 2.129
C -0.279 -1.758 0.721
H 0.987 -1.369 4.696
C -1.290 2.903 -3.418
H 1.045 3.569 -2.138
H 1.443 0.764 -3.214
H -2.506 -2.478 4.059
H -0.490 -2.821 0.711
H -2.789 3.804 -2.157
H -0.038 1.683 -4.619
C -2.191 2.893 -2.196
H -1.519 0.510 -1.099
C -0.097 -1.363 4.597
H 1.970 -0.661 -1.760
C -0.755 1.129 -0.628
O 1.579 1.524 -0.437
H -2.403 -2.532 2.300
H -0.459 -4.011 4.181
C 0.957 -0.628 -1.344
H -0.238 -0.214 2.237
S -1.323 2.842 -0.614
H -2.883 2.049 -2.231
H 1.888 0.109 0.874
H -1.933 2.984 -4.299
H -0.526 -1.878 5.458
C -2.053 -2.004 3.188
H 2.266 2.992 -3.292
O 1.488 -1.336 2.180
H -0.437 -0.326 4.619
O 0.025 -1.198 -2.237
H -0.692 0.852 0.423
H 3.324 1.636 -1.555
C 0.805 1.479 -2.689
C 1.660 2.721 -2.429
C -0.530 -2.050 3.302
H 2.872 3.084 -0.631
C -0.420 1.661 -3.596
H -0.366 -4.044 2.424
N 1.945 -0.909 0.906

Harmonic vibrations (cm^-1): 24, 33, 51, 69, 91, 110, 118, 132, 143, 167, 174, 192, 200, 209, 239, 246, 253, 261, 263, 283, 284, 322, 332, 343, 352, 368, 380, 399, 405, 438, 449, 460, 484, 510, 539, 567, 579, 606, 634, 676, 697, 711, 746, 798, 812, 822, 836, 855, 867, 879, 898, 920, 931, 953, 956, 956, 965, 990, 998, 1003, 1021, 1027, 1034, 1044, 1062, 1066, 1079, 1102, 1110, 1115, 1125, 1146, 1163, 1182, 1186, 1206, 1223, 1232, 1240, 1252, 1256, 1266, 1276, 1294, 1298, 1302, 1312, 1315, 1326, 1341, 1349, 1375, 1380, 1389, 1395, 1401, 1402, 1405, 1407, 1412, 1426, 1434, 1453, 1465, 1468, 1485, 1489, 1492, 1492, 1494, 1497, 1504, 1513, 1515, 1528, 1530, 2958, 3009, 3016, 3022, 3024, 3028, 3029, 3036, 3038, 3042, 3064, 3070, 3073, 3083, 3098, 3099, 3102, 3105, 3108, 3117, 3120, 3124, 3128, 3132, 3136, 3164, 3416, 3754
Zero-point energy: 11.802 eV
Entropy at 298.15 K (vibrations below 60 cm^-1 counted as 60): 651.3 J/(mol K)
Rotational constants (GHz): 0.313, 0.152, 0.123